## Bonds broken and formed (computed, isolated molecules, 298.15 K, bond dissociation enthalpies in kcal/mol, from a machine-learned potential, ±0.5 kcal/mol)

[SiH3]C1CC=CCC1 + Cl → [SiH3]C1(Cl)CC=CCC1 + [H][H]; broken C-H in [SiH3]C1CC=CCC1 94.3, Cl-H in Cl 103.0; formed C-Cl in [SiH3]C1(Cl)CC=CCC1 80.4, H-H in [H][H] 104.1; ΔH 197.3 - 184.5 = 12.8 kcal/mol

C1=CN(C2CC2)C=CN1 + BrBr → BrN1C=CNC=C1 + BrC1CC1; broken N-C in C1=CN(C2CC2)C=CN1 57.9, Br-Br in BrBr 46.0; formed N-Br in BrN1C=CNC=C1 22.7, C-Br in BrC1CC1 77.5; ΔH 103.9 - 100.2 = 3.7 kcal/mol